Calculated isomers (gas phase, 298.15 K, ±0.9 kJ/mol)

C8H12O4

isomer	enthalpy above the lowest of these (kJ/mol)
CC[C@@H]1COC(=O)[C@H]1C(=O)OC	0.0
CC[C@@H]1COC(=O)[C@@H]1C(=O)OC	4.9

C7H8N2O3

isomer	enthalpy above the lowest of these (kJ/mol)
N#CC[C@@H]1C(=O)OC[C@H]1C(N)=O	0.0
N#CC[C@@H]1C(=O)OC[C@@H]1C(N)=O	3.8

C13H19N3O4S3

isomer	enthalpy above the lowest of these (kJ/mol)
O=C(Oc1ncsn1)[C@H]1CC[C@H](S(=O)(=O)N[C@@H]2CCCS2)CC1	0.0
O=C(Oc1ncsn1)[C@H]1CC[C@@H](S(=O)(=O)N[C@@H]2CCCS2)CC1	1.8